## Conformers of CCC(=O)[C@H](O)P(C)C (computed, gas phase, atoms numbered as in the SMILES, hydrogens last, ±0.004 eV)

conformer	shape	ΔE (eV)
1	C1-C2-C3-O4 -11°; C2-C3-C5-O6 -174°; C3-C5-O6-H16 -4°; C3-C5-P7-C8 69°; hydrogen bond O6-H···O4 1.95 Å	0.000
2	C1-C2-C3-O4 7°; C2-C3-C5-O6 -168°; C3-C5-O6-H16 -9°; C3-C5-P7-C8 70°; hydrogen bond O6-H···O4 1.97 Å	0.000
3	C1-C2-C3-O4 -16°; C2-C3-C5-O6 -178°; C3-C5-O6-H16 -3°; C3-C5-P7-C8 174°; hydrogen bond O6-H···O4 1.95 Å	0.106
4	C1-C2-C3-O4 59°; C2-C3-C5-O6 -169°; C3-C5-O6-H16 -10°; C3-C5-P7-C8 -81°; hydrogen bond O6-H···O4 1.97 Å	0.134